## Computed enthalpies of homolysis of N#Cc1ccc2cccnc2c1 (gas phase, 298.15 K, from a machine-learned potential, ±0.5 kcal/mol)

{"bond": "C-C", "radicals_formed": "[C]#N + [c]1ccc2cccnc2c1", "enthalpy_of_homolysis_kcal_per_mol": 133.1}
{"bond": "C-H", "radicals_formed": "N#Cc1[c]c2ncccc2cc1 + [H]", "enthalpy_of_homolysis_kcal_per_mol": 116.8}
{"bond": "C-H", "radicals_formed": "N#Cc1[c]cc2cccnc2c1 + [H]", "enthalpy_of_homolysis_kcal_per_mol": 114.9}
{"bond": "C-H", "radicals_formed": "N#Cc1ccc2c[c]cnc2c1 + [H]", "enthalpy_of_homolysis_kcal_per_mol": 113.6}
{"bond": "C-H", "radicals_formed": "N#Cc1c[c]c2cccnc2c1 + [H]", "enthalpy_of_homolysis_kcal_per_mol": 113.5}
{"bond": "C-H", "radicals_formed": "N#Cc1ccc2[c]ccnc2c1 + [H]", "enthalpy_of_homolysis_kcal_per_mol": 112.8}
{"bond": "C-H", "radicals_formed": "N#Cc1ccc2cc[c]nc2c1 + [H]", "enthalpy_of_homolysis_kcal_per_mol": 106.7}